Calculated bond dissociation enthalpy by substituent (gas phase, 298.15 K, ±0.02 eV):

substituent: molecule | product | bond dissociation enthalpy (eV)
- H: 3-mercaptopyridine (Sc1cccnc1) | Sc1c[c]cnc1 + [H] | 4.906
- ethyl: CCc1ncccc1S | CCc1nc[c]cc1S + [H] | 4.912
- benzyl: Sc1cccnc1Cc1ccccc1 | Sc1c[c]cnc1Cc1ccccc1 + [H] | 4.914
- formyl: O=Cc1ncccc1S | O=Cc1nc[c]cc1S + [H] | 4.918
- vinyl: C=Cc1ncccc1S | C=Cc1nc[c]cc1S + [H] | 4.919
- ethynyl: C#Cc1ncccc1S | C#Cc1nc[c]cc1S + [H] | 4.919
- mercapto: Sc1cccnc1S | Sc1c[c]cnc1S + [H] | 4.942
- bromo: Sc1cccnc1Br | Sc1c[c]cnc1Br + [H] | 4.943
- carboxy: O=C(O)c1ncccc1S | O=C(O)c1nc[c]cc1S + [H] | 4.944
- chloro: Sc1cccnc1Cl | Sc1c[c]cnc1Cl + [H] | 4.948
- amino: Nc1ncccc1S | Nc1nc[c]cc1S + [H] | 4.961
- hydroxy: Oc1ncccc1S | Oc1nc[c]cc1S + [H] | 4.969

- aminomethyl: Cc1cscc1CN | Cc1[c]scc1CN + [H] | 5.094
- methyl: Cc1cscc1C | Cc1[c]scc1C + [H] | 5.096
- vinyl: C=Cc1cscc1C | C=Cc1cs[c]c1C + [H] | 5.099
- amino: Cc1cscc1N | Cc1[c]scc1N + [H] | 5.100
- hydroxy: Cc1cscc1O | Cc1[c]scc1O + [H] | 5.105
- H: Cc1ccsc1 | Cc1[c]scc1 + [H] | 5.108
- acetamido: CC(=O)Nc1cscc1C | CC(=O)Nc1cs[c]c1C + [H] | 5.110
- fluoro: Cc1cscc1F | Cc1[c]scc1F + [H] | 5.111
- formyl: Cc1cscc1C=O | Cc1[c]scc1C=O + [H] | 5.111
- acetoxy: CC(=O)Oc1cscc1C | CC(=O)Oc1cs[c]c1C + [H] | 5.114
- methoxycarbonyl: COC(=O)c1cscc1C | COC(=O)c1cs[c]c1C + [H] | 5.123
- trifluoromethyl: Cc1cscc1C(F)(F)F | Cc1[c]scc1C(F)(F)F + [H] | 5.129

- phenyl: c1ccc(-c2ncccc2C2CC2)cc1 | [c]1ccnc(-c2ccccc2)c1C1CC1 + [H] | 4.804
- formyl: O=Cc1ncccc1C1CC1 | O=Cc1ncc[c]c1C1CC1 + [H] | 4.818
- H: 3-cyclopropylpyridine (c1cncc(C2CC2)c1) | [c]1ccncc1C1CC1 + [H] | 4.831
- nitrosooxy: O=NOc1ncccc1C1CC1 | O=NOc1ncc[c]c1C1CC1 + [H] | 4.833
- aminomethyl: NCc1ncccc1C1CC1 | NCc1ncc[c]c1C1CC1 + [H] | 4.836
- azidocarbonyl: [N-]=[N+]=NC(=O)c1ncccc1C1CC1 | [N-]=[N+]=NC(=O)c1ncc[c]c1C1CC1 + [H] | 4.844
- methylsulfonyl: CS(=O)(=O)c1ncccc1C1CC1 | CS(=O)(=O)c1ncc[c]c1C1CC1 + [H] | 4.846
- azido: [N-]=[N+]=Nc1ncccc1C1CC1 | [N-]=[N+]=Nc1ncc[c]c1C1CC1 + [H] | 4.848
- phosphonooxy: O=P(O)(O)Oc1ncccc1C1CC1 | O=P(O)(O)Oc1ncc[c]c1C1CC1 + [H] | 4.866
- acetoxy: CC(=O)Oc1ncccc1C1CC1 | CC(=O)Oc1ncc[c]c1C1CC1 + [H] | 4.874
- cyanomethyl: N#CCc1ncccc1C1CC1 | N#CCc1ncc[c]c1C1CC1 + [H] | 4.876
- dimethoxyphosphoryloxy: COP(=O)(OC)Oc1ncccc1C1CC1 | COP(=O)(OC)Oc1ncc[c]c1C1CC1 + [H] | 4.881